## Bond strengths, computed (isolated molecules, 298.15 K, ±0.5 kcal/mol)

### CS(=O)(=O)c1ncccc1C(N)=O

| bond | radicals formed | bond dissociation enthalpy (kcal/mol) |
| --- | --- | --- |
| C-S | C[S](=O)=O + NC(=O)c1[c]nccc1 | 72.6 |
| C-S | methyl radical, [CH3] + NC(=O)c1cccnc1[S](=O)=O | 75.0 |
| C-C | CS(=O)(=O)c1[c]cccn1 + N[C]=O | 102.1 |
| C-N | CS(=O)(=O)c1ncccc1[C]=O + amino radical, [NH2] | 102.6 |
| C-H | [CH2]S(=O)(=O)c1ncccc1C(N)=O + hydrogen atom, [H] | 105.1 |
| C-H | CS(=O)(=O)c1n[c]ccc1C(N)=O + hydrogen atom, [H] | 109.0 |
| C-H | CS(=O)(=O)c1nc[c]cc1C(N)=O + hydrogen atom, [H] | 114.1 |
| N-H | CS(=O)(=O)c1ncccc1C([NH])=O + hydrogen atom, [H] | 114.4 |
| C-H | CS(=O)(=O)c1ncc[c]c1C(N)=O + hydrogen atom, [H] | 114.8 |

### CSc1cccnc1C(C)(C)C

| bond | radicals formed | bond dissociation enthalpy (kcal/mol) |
| --- | --- | --- |
| C-S | methyl radical, [CH3] + CC(C)(C)c1ncccc1[S] | 66.8 |
| C-C | CSc1cccnc1[C](C)C + methyl radical, [CH3] | 75.3 |
| C-S | C[S] + CC(C)(C)c1[c]cccn1 | 80.0 |
| C-C | CSc1[c]nccc1 + tert-butyl radical, C[C](C)C | 89.8 |
| C-H | [CH2]Sc1cccnc1C(C)(C)C + hydrogen atom, [H] | 93.3 |
| C-H | [CH2]C(C)(C)c1ncccc1SC + hydrogen atom, [H] | 99.0 |
| C-H | CSc1cc[c]nc1C(C)(C)C + hydrogen atom, [H] | 106.4 |
| C-H | CSc1[c]ccnc1C(C)(C)C + hydrogen atom, [H] | 109.8 |
| C-H | CSc1c[c]cnc1C(C)(C)C + hydrogen atom, [H] | 113.1 |

### CSc1cccnc1C(C)=O

| bond | radicals formed | bond dissociation enthalpy (kcal/mol) |
| --- | --- | --- |
| C-S | methyl radical, [CH3] + CC(=O)c1ncccc1[S] | 64.6 |
| C-S | C[S] + CC(=O)c1[c]cccn1 | 83.8 |
| C-C | CSc1cccnc1[C]=O + methyl radical, [CH3] | 85.4 |
| C-C | CSc1[c]nccc1 + acetyl radical, C[C]=O | 88.4 |
| C-H | [CH2]Sc1cccnc1C(C)=O + hydrogen atom, [H] | 91.7 |
| C-H | [CH2]C(=O)c1ncccc1SC + hydrogen atom, [H] | 95.6 |
| C-H | CSc1cc[c]nc1C(C)=O + hydrogen atom, [H] | 107.8 |
| C-H | CSc1[c]ccnc1C(C)=O + hydrogen atom, [H] | 112.8 |
| C-H | CSc1c[c]cnc1C(C)=O + hydrogen atom, [H] | 113.1 |

### CSc1cccnc1C=O

| bond | radicals formed | bond dissociation enthalpy (kcal/mol) |
| --- | --- | --- |
| C-S | methyl radical, [CH3] + O=Cc1ncccc1[S] | 66.1 |
| C-S | C[S] + O=Cc1[c]cccn1 | 84.5 |
| C-C | CSc1[c]nccc1 + formyl radical, [CH]=O | 89.0 |
| C-H | CSc1cccnc1[C]=O + hydrogen atom, [H] | 90.8 |
| C-H | [CH2]Sc1cccnc1C=O + hydrogen atom, [H] | 95.9 |
| C-H | CSc1cc[c]nc1C=O + hydrogen atom, [H] | 108.0 |
| C-H | CSc1[c]ccnc1C=O + hydrogen atom, [H] | 113.2 |
| C-H | CSc1c[c]cnc1C=O + hydrogen atom, [H] | 113.2 |

### CSc1cccnc1CO

| bond | radicals formed | bond dissociation enthalpy (kcal/mol) |
| --- | --- | --- |
| C-S | methyl radical, [CH3] + OCc1ncccc1[S] | 67.1 |
| C-H | CSc1cccnc1[CH]O + hydrogen atom, [H] | 78.8 |
| C-O | [CH2]c1ncccc1SC + hydroxyl radical, [OH] | 84.6 |
| C-S | C[S] + OCc1[c]cccn1 | 86.0 |
| C-H | [CH2]Sc1cccnc1CO + hydrogen atom, [H] | 94.5 |
| C-C | CSc1[c]nccc1 + [CH2]O | 96.2 |
| O-H | CSc1cccnc1C[O] + hydrogen atom, [H] | 107.3 |
| C-H | CSc1cc[c]nc1CO + hydrogen atom, [H] | 108.0 |
| C-H | CSc1[c]ccnc1CO + hydrogen atom, [H] | 110.4 |
| C-H | CSc1c[c]cnc1CO + hydrogen atom, [H] | 112.5 |

### CSc1cccnc1Cc1ccccc1

| bond | radicals formed | bond dissociation enthalpy (kcal/mol) |
| --- | --- | --- |
| C-S | methyl radical, [CH3] + [S]c1cccnc1Cc1ccccc1 | 67.9 |
| C-H | CSc1cccnc1[CH]c1ccccc1 + hydrogen atom, [H] | 83.5 |
| C-S | C[S] + [c]1cccnc1Cc1ccccc1 | 87.1 |
| C-C | CSc1[c]nccc1 + benzyl radical, [CH2]c1ccccc1 | 87.1 |
| C-C | [CH2]c1ncccc1SC + phenyl radical, [c]1ccccc1 | 93.2 |
| C-H | [CH2]Sc1cccnc1Cc1ccccc1 + hydrogen atom, [H] | 94.4 |
| C-H | CSc1cc[c]nc1Cc1ccccc1 + hydrogen atom, [H] | 107.3 |
| C-H | CSc1[c]ccnc1Cc1ccccc1 + hydrogen atom, [H] | 111.5 |
| C-H | CSc1cccnc1Cc1c[c]ccc1 + hydrogen atom, [H] | 112.4 |
| C-H | CSc1cccnc1Cc1cc[c]cc1 + hydrogen atom, [H] | 112.8 |
| C-H | CSc1c[c]cnc1Cc1ccccc1 + hydrogen atom, [H] | 113.1 |
| C-H | CSc1cccnc1Cc1[c]cccc1 + hydrogen atom, [H] | 113.2 |